Computed bonds broken and formed (gas phase, 298.15 K, bond dissociation enthalpies in kcal/mol, machine-learned potential, ±0.5 kcal/mol):

CSc1nc(C)cs1 + hydrogen fluoride, F -> fluoromethane, CF + CSc1nccs1
Broken: C-C in CSc1nc(C)cs1 106.9, F-H in hydrogen fluoride, F 136.3
Formed: C-F in fluoromethane, CF 110.3, C-H in CSc1nccs1 114.3
ΔH = 243.2 - 224.6 = 18.6 kcal/mol

CSc1nc(C2CC2)cs1 + chloromethane, CCl -> dimethyl sulfide, CSC + Clc1nc(C2CC2)cs1
Broken: S-C in CSc1nc(C2CC2)cs1 86.8, C-Cl in chloromethane, CCl 83.6
Formed: S-C in dimethyl sulfide, CSC 72.8, C-Cl in Clc1nc(C2CC2)cs1 91.1
ΔH = 170.4 - 163.9 = 6.5 kcal/mol